Computed geometry of N[C@@]1(CCc2ccc3ccccc3c2)c2ncoc2S[C@@H]1S, C17H16N2OS2 (gas phase, Å, at the energy minimum)

38
N[C@@]1(CCc2ccc3ccccc3c2)c2ncoc2S[C@@H]1S C17H16N2OS2
N 2.8241 1.9037 -2.1138
C 1.8079 0.8832 -1.8526
C 2.4683 -0.1868 -0.9798
C 1.6075 -1.3950 -0.5905
C 0.6132 -1.1319 0.5108
C 1.0681 -0.6982 1.7831
C 0.1888 -0.4214 2.7947
C -1.2081 -0.5552 2.5963
C -2.1485 -0.2412 3.6079
C -3.4942 -0.3694 3.3761
C -3.9593 -0.8225 2.1208
C -3.0695 -1.1376 1.1259
C -1.6742 -1.0106 1.3371
C -0.7344 -1.3018 0.3168
C 0.5152 1.3666 -1.2764
N 0.1633 2.0485 -0.1191
C -1.1268 1.9981 -0.1233
O -1.6883 1.3427 -1.1917
C -0.6025 0.9556 -1.8972
S -0.4506 -0.0456 -3.3054
C 1.3456 0.3935 -3.2783
S 2.2492 -0.9784 -4.0296
H 2.3827 2.7487 -2.4570
H 3.2857 2.1526 -1.2476
H 2.8127 0.3145 -0.0705
H 3.3547 -0.5310 -1.5117
H 2.2894 -2.1829 -0.2617
H 1.0864 -1.7856 -1.4650
H 2.1309 -0.5800 1.9524
H 0.5502 -0.0861 3.7583
H -1.7869 0.1052 4.5674
H -4.2045 -0.1248 4.1532
H -5.0219 -0.9197 1.9479
H -3.4215 -1.4811 0.1617
H -1.1003 -1.6409 -0.6459
H -1.8164 2.4048 0.5937
H 1.4425 1.2524 -3.9397
H 3.3215 -0.2426 -4.3473

Rotational constants (GHz): 0.533, 0.176, 0.165